**Calculated geometry of CC(=O)Nc1cccc(C)c1[C@H](O)c1cnnc2[nH]ncc12, C15H15N5O2 (gas phase, Å, at the energy minimum)**

Rotational constants (GHz): 0.421, 0.269, 0.232

37
CC(=O)Nc1cccc(C)c1[C@H](O)c1cnnc2[nH]ncc12
C 2.9587 0.0338 -2.1519
C 2.3577 0.0727 -0.7741
O 2.7687 -0.6388 0.1308
N 1.2984 0.9137 -0.6268
C 0.6270 1.1768 0.6004
C 0.6694 2.4914 1.0602
C 0.0396 2.8363 2.2432
C -0.6060 1.8550 2.9835
C -0.6611 0.5375 2.5382
C -1.3611 -0.4924 3.3844
C -0.0662 0.1883 1.3108
C -0.2017 -1.2540 0.8456
O 0.8131 -2.0772 1.3673
C -0.3880 -1.3983 -0.6469
C 0.3360 -2.2993 -1.4138
N 0.2066 -2.4762 -2.7495
N -0.6803 -1.7851 -3.4390
C -1.4236 -0.9322 -2.7330
N -2.3913 -0.1146 -3.2236
N -2.9375 0.6529 -2.2575
C -2.3228 0.3393 -1.1306
C -1.3449 -0.6724 -1.3559
H 2.5338 -0.8189 -2.6829
H 4.0293 -0.1196 -2.0594
H 2.7605 0.9362 -2.7263
H 1.0958 1.5316 -1.3934
H 1.2167 3.2289 0.4889
H 0.0731 3.8561 2.5985
H -1.0738 2.1116 3.9245
H -1.5978 -0.0742 4.3600
H -0.7367 -1.3729 3.5272
H -2.2978 -0.8185 2.9294
H -1.1280 -1.6362 1.2779
H 1.6563 -1.6564 1.1308
H 1.0889 -2.9195 -0.9517
H -2.7192 -0.0454 -4.1688
H -2.5919 0.8401 -0.2164